Distorted molecules: computed positions (Å), relaxed positions (Å), forces (kJ/mol/Å, ±0.9) and work on the way back, half of force times distance (kJ/mol); atoms in the order of the SMILES, hydrogens last

CNC(=O)[C@@H](N)c1ccc(N)cc1

atom x y z x0 y0 z0 Fx Fy Fz work
C1 -2.471 -1.590 -2.480 -2.461 -1.588 -2.456 -17.2 16.5 102.7 1.2
N2 -1.149 -1.531 -1.831 -1.144 -1.528 -1.864 -9.8 66.2 -396.7 6.6
C3 -0.943 -1.773 -0.578 -0.950 -1.767 -0.553 -76.5 -62.4 299.4 3.8
O4 -1.867 -2.085 0.207 -1.840 -2.071 0.224 146.8 34.5 -78.4 1.6
C5 0.516 -1.549 -0.089 0.491 -1.574 -0.071 -60.5 -142.7 117.4 3.6
N6 1.485 -1.763 -1.162 1.437 -1.749 -1.174 -113.2 90.6 4.8 3.3
C7 0.573 -0.189 0.528 0.615 -0.190 0.525 93.7 105.2 106.6 1.8
C8 1.031 0.925 -0.192 1.033 0.900 -0.235 -24.0 -334.1 -282.5 10.2
C9 1.096 2.142 0.319 1.106 2.171 0.321 59.1 377.4 174.2 5.9
C10 0.771 2.380 1.678 0.746 2.385 1.651 -22.0 -19.7 -115.5 1.8
N11 0.880 3.638 2.247 0.872 3.651 2.230 -12.9 44.3 21.8 0.2
C12 0.314 1.301 2.405 0.318 1.295 2.412 41.2 65.3 56.3 0.1
C13 0.288 0.047 1.900 0.255 0.028 1.854 -8.2 -88.1 -305.1 8.0
H14 -3.202 -1.169 -1.758 -3.184 -1.149 -1.773 38.1 -15.5 -59.7 0.6
H15 -2.777 -2.626 -2.660 -2.767 -2.615 -2.656 14.9 19.7 -9.3 0.2
H16 -2.460 -1.015 -3.417 -2.457 -1.030 -3.388 7.6 -25.8 46.1 0.9
H17 -0.356 -1.315 -2.449 -0.328 -1.313 -2.410 -43.4 -20.2 85.7 1.0
H18 0.631 -2.310 0.753 0.620 -2.303 0.732 -15.0 82.3 -87.9 1.3
H19 2.393 -1.454 -0.885 2.356 -1.440 -0.885 48.1 -8.4 13.7 -0.9
H20 1.470 -2.728 -1.402 1.513 -2.729 -1.413 38.8 -64.3 -18.0 1.0
H21 1.288 0.741 -1.270 1.305 0.757 -1.271 -19.6 35.9 110.3 0.1
H22 1.453 3.017 -0.254 1.445 3.004 -0.282 -20.7 -65.8 13.1 0.3
H23 0.848 4.397 1.581 0.808 4.411 1.572 -2.2 -11.2 17.6 -0.1
H24 0.252 3.795 3.030 0.264 3.804 3.017 27.3 -1.9 -33.2 0.4
H25 0.039 1.429 3.415 0.040 1.445 3.447 -27.3 27.2 103.5 1.9
H26 -0.094 -0.770 2.422 -0.091 -0.804 2.452 -43.2 -105.2 113.2 3.4

Sum of the work: 58.0 kJ/mol. Energy above the relaxed shape: 57.1 kJ/mol

COCC(=O)c1ccc(C)cc1

atom x y z x0 y0 z0 Fx Fy Fz work
C1 -2.685 1.567 1.346 -2.666 1.598 1.329 76.3 258.7 280.1 2.4
O2 -2.031 2.142 0.219 -2.073 2.063 0.133 -107.6 -212.5 -160.4 17.6
C3 -2.349 1.297 -0.916 -2.401 1.241 -0.962 85.7 -44.3 -203.6 3.7
C4 -1.743 -0.170 -0.916 -1.838 -0.177 -0.873 -432.2 -94.9 75.4 22.5
O5 -2.687 -1.026 -1.166 -2.572 -1.118 -1.106 432.2 188.6 68.2 18.2
C6 -0.325 -0.377 -0.466 -0.405 -0.376 -0.529 -147.9 -128.8 -256.1 13.9
C7 0.206 -1.666 -0.400 0.044 -1.678 -0.294 -811.6 -272.0 14.9 68.2
C8 1.386 -1.955 0.013 1.376 -1.916 -0.003 588.6 368.3 -3.5 4.3
C9 2.404 -0.869 0.014 2.297 -0.866 0.056 -370.2 130.2 112.6 22.4
C10 3.800 -1.112 0.402 3.735 -1.131 0.394 51.4 -139.0 -955.3 3.5
C11 1.840 0.469 -0.054 1.843 0.429 -0.187 237.5 -231.8 -178.4 16.9
C12 0.552 0.649 -0.516 0.506 0.679 -0.472 -1.0 59.7 153.8 4.3
H13 -2.382 2.446 2.144 -2.410 2.309 2.108 -92.2 -251.6 -125.5 20.8
H14 -3.814 1.612 1.262 -3.753 1.542 1.228 125.8 -46.0 -10.2 5.6
H15 -2.260 0.555 1.703 -2.287 0.610 1.608 -73.6 144.5 -77.2 8.6
H16 -3.480 1.084 -1.147 -3.483 1.141 -1.078 195.9 85.3 75.4 4.7
H17 -1.829 1.711 -1.872 -1.993 1.726 -1.851 -110.1 5.5 154.3 10.7
H18 -0.698 -2.539 -0.457 -0.668 -2.489 -0.352 261.5 218.0 5.0 9.6
H19 1.787 -2.845 0.248 1.715 -2.928 0.176 71.8 -326.7 39.1 9.6
H20 3.835 -1.376 1.285 3.870 -1.189 1.475 73.2 -140.1 886.4 72.4
H21 4.097 -2.243 -0.035 4.067 -2.077 -0.029 -40.0 288.2 33.7 24.6
H22 4.501 -0.350 0.028 4.381 -0.340 0.020 -22.0 -47.5 51.8 0.9
H23 2.547 1.267 -0.167 2.544 1.252 -0.154 17.3 45.7 36.3 -0.1
H24 0.151 1.593 -0.722 0.174 1.693 -0.639 -8.7 142.5 -16.7 6.3

Sum of the work: 371.4 kJ/mol. Energy above the relaxed shape: 390.9 kJ/mol